## Calculated vibrations (gas phase, harmonic)

### N#CC/C=C\[C@H](O)c1ccco1, C9H9NO2

Vibrational wavenumbers, cm⁻¹: 30, 51, 64, 117, 150, 193, 202, 280, 338, 358, 396, 416, 457, 562, 608, 640, 696, 730, 755, 820, 848, 891, 895, 905, 939, 962, 972, 1000, 1027, 1034, 1102, 1110, 1171, 1216, 1230, 1255, 1268, 1284, 1318, 1358, 1405, 1425, 1462, 1475, 1546, 1638, 1718, 2295, 3024, 3064, 3145, 3168, 3190, 3263, 3273, 3293, 3820
Zero-point energy: 429.8 kJ/mol
Entropy at 298.15 K (vibrations below 60 cm^-1 counted as 60): 443.0 J/(mol K)
Rotational constants (GHz): 1.316, 0.749, 0.550

### N#Cc1ccc([C@H](O)/C=C/C2CC2)cc1, C13H13NO

Vibrational wavenumbers, cm⁻¹: 22, 33, 37, 83, 117, 139, 148, 200, 243, 285, 303, 317, 359, 378, 407, 460, 507, 542, 549, 566, 594, 654, 716, 749, 782, 811, 829, 842, 856, 861, 886, 924, 978, 994, 997, 1017, 1040, 1051, 1078, 1084, 1106, 1131, 1134, 1153, 1190, 1204, 1210, 1220, 1228, 1236, 1267, 1318, 1327, 1344, 1374, 1413, 1416, 1437, 1472, 1516, 1547, 1613, 1661, 1713, 2280, 3000, 3124, 3147, 3155, 3160, 3163, 3180, 3204, 3209, 3230, 3236, 3249, 3843
Zero-point energy: 597.2 kJ/mol
Entropy at 298.15 K (vibrations below 60 cm^-1 counted as 60): 497.0 J/(mol K)
Rotational constants (GHz): 1.086, 0.280, 0.238

### N#Cc1ccc([C@H](O)/C=C\C2CC2)cc1, C13H13NO

Vibrational wavenumbers, cm⁻¹: 13, 24, 54, 72, 122, 141, 149, 215, 244, 278, 297, 322, 364, 394, 407, 471, 507, 547, 554, 573, 612, 654, 719, 753, 777, 789, 831, 833, 856, 865, 883, 920, 965, 979, 997, 999, 1035, 1041, 1056, 1081, 1095, 1128, 1133, 1183, 1191, 1205, 1211, 1220, 1222, 1243, 1281, 1318, 1329, 1344, 1365, 1405, 1437, 1462, 1475, 1512, 1547, 1613, 1662, 1706, 2280, 3030, 3133, 3147, 3151, 3166, 3177, 3188, 3203, 3209, 3230, 3234, 3248, 3843
Zero-point energy: 597.7 kJ/mol
Entropy at 298.15 K (vibrations below 60 cm^-1 counted as 60): 496.3 J/(mol K)
Rotational constants (GHz): 1.301, 0.266, 0.229

### N#Cc1ccc([C@H](O)/C=C/C2CCC2)cc1, C14H15NO

Vibrational wavenumbers, cm⁻¹: 20, 23, 47, 89, 99, 100, 137, 177, 213, 245, 255, 306, 323, 366, 385, 407, 438, 498, 506, 545, 562, 584, 638, 654, 717, 755, 784, 797, 834, 847, 860, 885, 913, 940, 953, 978, 992, 997, 1000, 1040, 1042, 1059, 1094, 1128, 1141, 1185, 1191, 1206, 1210, 1220, 1226, 1245, 1258, 1259, 1265, 1284, 1285, 1313, 1325, 1338, 1348, 1396, 1418, 1438, 1482, 1492, 1517, 1547, 1613, 1661, 1712, 2280, 2998, 3055, 3056, 3065, 3072, 3110, 3118, 3121, 3136, 3148, 3181, 3203, 3209, 3230, 3842
Zero-point energy: 673.7 kJ/mol
Entropy at 298.15 K (vibrations below 60 cm^-1 counted as 60): 517.2 J/(mol K)
Rotational constants (GHz): 1.153, 0.201, 0.176